## Bond lengths and angles, calculated (gas phase, atoms numbered as in the SMILES, hydrogens last)

### CO[C@H]1OCN[C@H]2[C@H]1SCN2/C(=N/O)S(N)(=O)=O

| bond | length (Å) |
| --- | --- |
| C1-O2 | 1.418 |
| O2-C3 | 1.390 |
| C3-O4 | 1.416 |
| O4-C5 | 1.437 |
| C5-N6 | 1.441 |
| N6-C7 | 1.450 |
| C7-C8 | 1.518 |
| C8-S9 | 1.799 |
| S9-C10 | 1.821 |
| C10-N11 | 1.481 |
| N11-C12 | 1.381 |
| C12=N13 | 1.281 |
| N13-O14 | 1.405 |
| C12-S15 | 1.812 |
| S15-N16 | 1.621 |
| S15=O17 | 1.424 |
| S15=O18 | 1.420 |
| C8-C3 | 1.519 |
| N11-C7 | 1.457 |
| C1-H19 | 1.085 |
| C1-H20 | 1.090 |
| C1-H21 | 1.093 |
| C3-H22 | 1.093 |
| C5-H23 | 1.085 |
| C5-H24 | 1.091 |
| N6-H25 | 1.015 |
| C7-H26 | 1.093 |
| C8-H27 | 1.093 |
| C10-H28 | 1.086 |
| C10-H29 | 1.086 |
| O14-H30 | 0.959 |
| N16-H31 | 1.010 |
| N16-H32 | 1.012 |

| angle | value (degrees) |
| --- | --- |
| C1-O2-C3 | 112.7 |
| O2-C3-O4 | 112.9 |
| O2-C3-C8 | 108.9 |
| O4-C3-C8 | 107.9 |
| C3-O4-C5 | 113.7 |
| O4-C5-N6 | 114.4 |
| C5-N6-C7 | 107.3 |
| N6-C7-C8 | 110.8 |
| N6-C7-N11 | 113.7 |
| C8-C7-N11 | 105.3 |
| C7-C8-S9 | 103.3 |
| C7-C8-C3 | 108.8 |
| S9-C8-C3 | 120.0 |
| C8-S9-C10 | 85.9 |

### CO[C@H]1OCN[C@H]2[C@@H]1SCN2/C(=N\O)S(N)(=O)=O

| bond | length (Å) |
| --- | --- |
| C1-O2 | 1.414 |
| O2-C3 | 1.408 |
| C3-O4 | 1.389 |
| O4-C5 | 1.426 |
| C5-N6 | 1.443 |
| N6-C7 | 1.469 |
| C7-C8 | 1.525 |
| C8-S9 | 1.811 |
| S9-C10 | 1.809 |
| C10-N11 | 1.476 |
| N11-C12 | 1.378 |
| C12=N13 | 1.282 |
| N13-O14 | 1.408 |
| C12-S15 | 1.816 |
| S15-N16 | 1.618 |
| S15=O17 | 1.416 |
| S15=O18 | 1.426 |
| C8-C3 | 1.533 |
| N11-C7 | 1.454 |
| C1-H19 | 1.093 |
| C1-H20 | 1.093 |
| C1-H21 | 1.085 |
| C3-H22 | 1.093 |
| C5-H23 | 1.085 |
| C5-H24 | 1.090 |
| N6-H25 | 1.018 |
| C7-H26 | 1.086 |
| C8-H27 | 1.091 |
| C10-H28 | 1.085 |
| C10-H29 | 1.086 |
| O14-H30 | 0.960 |
| N16-H31 | 1.010 |
| N16-H32 | 1.022 |

| angle | value (degrees) |
| --- | --- |
| C1-O2-C3 | 113.4 |
| O2-C3-O4 | 108.8 |
| O2-C3-C8 | 108.4 |
| O4-C3-C8 | 112.6 |
| C3-O4-C5 | 112.9 |
| O4-C5-N6 | 112.1 |
| C5-N6-C7 | 109.5 |
| N6-C7-C8 | 110.7 |
| N6-C7-N11 | 111.4 |
| C8-C7-N11 | 105.4 |
| C7-C8-S9 | 103.0 |
| C7-C8-C3 | 111.7 |
| S9-C8-C3 | 114.4 |
| C8-S9-C10 | 88.1 |

### CO[C@H]1OCN[C@@H]2[C@H]1SCN2/C(=N/O)S(N)(=O)=O

| bond | length (Å) |
| --- | --- |
| C1-O2 | 1.417 |
| O2-C3 | 1.393 |
| C3-O4 | 1.410 |
| O4-C5 | 1.429 |
| C5-N6 | 1.430 |
| N6-C7 | 1.443 |
| C7-C8 | 1.539 |
| C8-S9 | 1.801 |
| S9-C10 | 1.809 |
| C10-N11 | 1.455 |
| N11-C12 | 1.366 |
| C12=N13 | 1.284 |
| N13-O14 | 1.407 |
| C12-S15 | 1.814 |
| S15-N16 | 1.635 |
| S15=O17 | 1.428 |
| S15=O18 | 1.422 |
| C8-C3 | 1.535 |
| N11-C7 | 1.473 |
| C1-H19 | 1.085 |
| C1-H20 | 1.090 |
| C1-H21 | 1.093 |
| C3-H22 | 1.094 |
| C5-H23 | 1.084 |
| C5-H24 | 1.091 |
| N6-H25 | 1.008 |
| C7-H26 | 1.088 |
| C8-H27 | 1.089 |
| C10-H28 | 1.086 |
| C10-H29 | 1.088 |
| O14-H30 | 0.959 |
| N16-H31 | 1.009 |
| N16-H32 | 1.009 |

| angle | value (degrees) |
| --- | --- |
| C1-O2-C3 | 112.6 |
| O2-C3-O4 | 111.7 |
| O2-C3-C8 | 110.0 |
| O4-C3-C8 | 110.1 |
| C3-O4-C5 | 110.3 |
| O4-C5-N6 | 113.2 |
| C5-N6-C7 | 115.3 |
| N6-C7-C8 | 114.8 |
| N6-C7-N11 | 111.0 |
| C8-C7-N11 | 106.2 |
| C7-C8-S9 | 104.6 |
| C7-C8-C3 | 114.1 |
| S9-C8-C3 | 114.7 |
| C8-S9-C10 | 90.1 |

### C[S@](=O)C[C@H](CO)c1ccc(C(F)(F)F)cc1

| bond | length (Å) |
| --- | --- |
| C1-S2 | 1.792 |
| S2=O3 | 1.493 |
| S2-C4 | 1.808 |
| C4-C5 | 1.532 |
| C5-C6 | 1.539 |
| C6-O7 | 1.411 |
| C5-C8 | 1.511 |
| C8:C9 | 1.392 |
| C9:C10 | 1.391 |
| C10:C11 | 1.387 |
| C11-C12 | 1.498 |
| C12-F13 | 1.341 |
| C12-F14 | 1.340 |
| C12-F15 | 1.336 |
| C11:C16 | 1.393 |
| C16:C17 | 1.386 |
| C17:C8 | 1.399 |
| C1-H18 | 1.088 |
| C1-H19 | 1.088 |
| C1-H20 | 1.087 |
| C4-H21 | 1.092 |
| C4-H22 | 1.092 |
| C5-H23 | 1.094 |
| C6-H24 | 1.093 |
| C6-H25 | 1.090 |
| O7-H26 | 0.969 |
| C9-H27 | 1.083 |
| C10-H28 | 1.080 |
| C16-H29 | 1.081 |
| C17-H30 | 1.081 |

| angle | value (degrees) |
| --- | --- |
| C1-S2-O3 | 105.8 |
| C1-S2-C4 | 96.0 |
| O3-S2-C4 | 106.9 |
| S2-C4-C5 | 113.1 |
| C4-C5-C6 | 112.3 |
| C4-C5-C8 | 108.2 |
| C6-C5-C8 | 113.0 |
| C5-C6-O7 | 113.2 |
| C5-C8-C9 | 120.2 |
| C5-C8-C17 | 120.9 |
| C9-C8-C17 | 118.9 |
| C8-C9-C10 | 121.0 |
| C9-C10-C11 | 119.4 |
| C10-C11-C12 | 121.0 |